Reaction enthalpies from bond strengths (calculated, isolated molecules, 298.15 K, bond dissociation enthalpies in kJ/mol, ±1.9 kJ/mol):

COOCC(F)F + N (ammonia) -> CON + OCC(F)F: ΔH -68 kJ/mol
  broken: O-O in COOCC(F)F 164, N-H in N (ammonia) 449
  formed: O-N in CON 231, O-H in OCC(F)F 450